## Enthalpies of isomers, computed (isolated molecules, 298.15 K)

### C14H15F (±1 kJ/mol)

isomer                              ΔH relative to the lowest isomer listed (kJ/mol)
CC#C[C@@H]1CC[C@H](c2ccc(F)cc2)C1   0
CC#C[C@@H]1CC[C@@H](c2ccc(F)cc2)C1  2

### C10H12O3S (±1 kJ/mol)

isomer                            ΔH relative to the lowest isomer listed (kJ/mol)
CS(=O)(=O)/C=C/[C@@H](O)c1ccccc1  0
CS(=O)(=O)/C=C\[C@@H](O)c1ccccc1  6

### C17H19FN2O2 (±4 kJ/mol)

isomer                                     ΔH relative to the lowest isomer listed (kJ/mol)
CCOc1c([C@@](C)(C#N)CO)c(CC)c(F)c2ccncc12  0
C[C@@H]1COc2c(F)ncc(OCc3ccccc3N(C)C)c21    30

### C7H13NO2 (±1.9 kJ/mol)

isomer                    ΔH relative to the lowest isomer listed (kJ/mol)
CCC(=N)OCCC(C)=O          0
CC(=O)N[C@@H]1C[C@H]1CCO  14